## Enthalpies of isomers of C5H7F3O4 (computed, gas phase, 298.15 K, ±0.5 kcal/mol)

isomer,enthalpy above the lowest of these (kcal/mol)
O=C(O)[C@@H](O)[C@@H](O)CC(F)(F)F,0.0
O=C(O)C[C@@H](CO)OC(F)(F)F,4.2
O=C(OCC(F)(F)F)[C@@H](O)CO,15.1
CC(=O)OCOCOC(F)(F)F,15.2
COCC(=O)[C@@H](O)OC(F)(F)F,33.3
OC(O)(COC(F)(F)F)[C@@H]1CO1,40.8